# Reaction thermochemistry (calculated, isolated molecules, 298.15 K, ±0.6 kcal/mol)

{"reaction": "N#CCSCC(N)Cl + hydrogen chloride, Cl ⇌ N#CCSCCN + chlorine, ClCl", "type": "reverse of the chlorination of a saturated carbon", "delta_h_kcal_per_mol": 35.5, "gibbs_energy_of_reaction_kcal_per_mol": 34.8, "log10_k": -25.5}
{"reaction": "N#CCS(=O)CCN + water, O ⇌ N#CCSCCN + hydrogen peroxide, OO", "type": "reverse of the oxidation of the sulfur atom with hydrogen peroxide", "delta_h_kcal_per_mol": 50.2, "gibbs_energy_of_reaction_kcal_per_mol": 48.9, "log10_k": -35.9}
{"reaction": "N#CCSCCc1cccc(Cl)c1 + hydrogen chloride, Cl ⇌ N#CCSCCc1ccccc1 + chlorine, ClCl", "type": "reverse of the chlorination of the aromatic ring", "delta_h_kcal_per_mol": 29.4, "gibbs_energy_of_reaction_kcal_per_mol": 28.6, "log10_k": -21.0}
{"reaction": "N#CCSCCc1ccc(Cl)cc1 + hydrogen chloride, Cl ⇌ N#CCSCCc1ccccc1 + chlorine, ClCl", "type": "reverse of the chlorination of the aromatic ring", "delta_h_kcal_per_mol": 29.1, "gibbs_energy_of_reaction_kcal_per_mol": 28.5, "log10_k": -20.9}
{"reaction": "N#CCS(=O)CN + water, O ⇌ N#CCSCN + hydrogen peroxide, OO", "type": "reverse of the oxidation of the sulfur atom with hydrogen peroxide", "delta_h_kcal_per_mol": 51.1, "gibbs_energy_of_reaction_kcal_per_mol": 49.7, "log10_k": -36.4}
{"reaction": "N#CC(Cl)SCN + hydrogen chloride, Cl ⇌ N#CCSCN + chlorine, ClCl", "type": "reverse of the chlorination of a saturated carbon", "delta_h_kcal_per_mol": 22.5, "gibbs_energy_of_reaction_kcal_per_mol": 21.9, "log10_k": -16.1}